# Tautomeric equilibria (calculated, isolated molecules, 298.15 K, from a machine-learned potential, ±1.7 kJ/mol)

tautomer A: tautomer B, ΔH (A to B) (kJ/mol), ΔG (A to B) (kJ/mol)
CC(CC(C)C)=C(O)N=[N+]=[N-]: CC(C)CC(C)C(=O)N=[N+]=[N-], -79, -77
CC(CC(C)C)=C(O)O: CC(C)CC(C)C(=O)O, -103, -100
CC(CC(C)C)=C(O)OO: CC(C)CC(C)C(=O)OO, -108, -103
CC(=CO)CC(C)(C)C: CC(C=O)CC(C)(C)C, -26, -29
CC(=CO)CC(F)(F)F: CC(C=O)CC(F)(F)F, -29, -29
CC(=CO)CCc1ccccc1: CC(C=O)CCc1ccccc1, -26, -27
CC(=CO)CN(C)C: CC(C=O)CN(C)C, -10, -13